Heats of reaction, computed (isolated molecules, 298.15 K, ±3 kJ/mol)

reaction,ΔH (kJ/mol)
CC(C)C1NCCS1 + chlorine (ClCl) ⇌ CC(C)(Cl)C1NCCS1 + hydrogen chloride (Cl),-137.1
Nc1nncs1 + nitric acid (O[N+](=O)[O-]) ⇌ Nc1nnc([N+](=O)[O-])s1 + water (O),-90.8
Cc1ccc(C(Cl)CO)cc1 + nitric acid (O[N+](=O)[O-]) ⇌ Cc1ccc(C(Cl)CO)c([N+](=O)[O-])c1 + water (O),-111.3
CC(C)OC(=O)CCCO + chlorine (ClCl) ⇌ CC(C)(Cl)OC(=O)CCCO + hydrogen chloride (Cl),-117.6